**Conformers of CC(=O)C/N=C/C=C/Oc1ccccc1 (computed, isolated molecules, atoms numbered as in the SMILES, hydrogens last, machine-learned potential, ±0.1 kcal/mol)**

| conformer | shape | relative energy (kcal/mol) |
| --- | --- | --- |
| 1 | C1-C2-C4-N5 30°; C2-C4-N5-C6 126°; N5-C6-C7-C8 -180°; C7-C8-O9-C10 160°; C8-O9-C10-C11 -32° | 0.00 |
| 2 | C1-C2-C4-N5 28°; C2-C4-N5-C6 128°; N5-C6-C7-C8 -179°; C7-C8-O9-C10 163°; C8-O9-C10-C11 147° | 0.02 |
| 3 | C1-C2-C4-N5 37°; C2-C4-N5-C6 126°; N5-C6-C7-C8 -180°; C7-C8-O9-C10 3°; C8-O9-C10-C11 84° | 0.12 |